Calculated conformers of CS(=O)(=O)[C@@H](CC=O)Cc1ccc([N+](=O)[O-])cc1 (isolated molecules, atoms numbered as in the SMILES, hydrogens last, ±0.4 kJ/mol):

conformer: shape, energy above the lowest (kJ/mol)
- 1: C1-S2-C5-C6 152°; S2-C5-C6-C7 -160°; C5-C6-C7-O8 5°; S2-C5-C9-C10 70°; C5-C9-C10-C11 71°, 0.0
- 2: C1-S2-C5-C6 146°; S2-C5-C6-C7 -80°; C5-C6-C7-O8 -28°; S2-C5-C9-C10 67°; C5-C9-C10-C11 71°, 4.6
- 3: C1-S2-C5-C6 -80°; S2-C5-C6-C7 80°; C5-C6-C7-O8 -3°; S2-C5-C9-C10 170°; C5-C9-C10-C11 107°, 7.3
- 4: C1-S2-C5-C6 -47°; S2-C5-C6-C7 -161°; C5-C6-C7-O8 2°; S2-C5-C9-C10 -72°; C5-C9-C10-C11 97°, 8.3
- 5: C1-S2-C5-C6 75°; S2-C5-C6-C7 -166°; C5-C6-C7-O8 5°; S2-C5-C9-C10 90°; C5-C9-C10-C11 71°, 9.4